Calculated tautomers (isolated molecules, 298.15 K, ±1.7 kJ/mol)

tautomer A: tautomer B, ΔH (A to B) (kJ/mol), ΔG (A to B) (kJ/mol)
COC(O)=CC(C)(C)N: COC(=O)CC(C)(C)N, -93.5, -94.2